## Electron affinities of radicals, calculated (isolated molecules, 298.15 K, ±0.5 kcal/mol)

radical	anion	electron affinity (kcal/mol)
CCCCCC[N]C(C)=O	CCCCCC[N-]C(C)=O	62.4
[CH2]C(=O)NCCCCCC	[CH2-]C(=O)NCCCCCC	37.4
[CH2]C(=O)OCCCCCC	[CH2-]C(=O)OCCCCCC	41.0